A relaxed molecule: computed positions (Å); atoms in the order of the SMILES, hydrogens last

CC(=O)N/C=C/CCO

Positions:
C1 -1.000 -2.131 3.016
C2 -0.954 -1.844 1.538
O3 -1.209 -2.684 0.699
N4 -0.575 -0.567 1.204
C5 -0.461 -0.142 -0.119
C6 -0.109 1.095 -0.480
C7 0.021 1.526 -1.907
C8 1.474 1.775 -2.288
O9 2.254 0.598 -2.204
H10 -1.022 -1.230 3.625
H11 -1.879 -2.734 3.222
H12 -0.120 -2.715 3.282
H13 -0.389 0.089 1.941
H14 -0.703 -0.915 -0.835
H15 0.123 1.830 0.286
H16 -0.547 2.444 -2.075
H17 -0.388 0.757 -2.564
H18 1.895 2.563 -1.654
H19 1.540 2.109 -3.322
H20 2.052 0.180 -1.362